Bond lengths and angles (computed, gas phase, atoms numbered as in the SMILES, hydrogens last)

OB(O)c1cccc(S)c1N(C(F)F)[C@H]1CCCO1

| bond | length (Å) |
| --- | --- |
| O1-B2 | 1.349 |
| B2-O3 | 1.368 |
| B2-C4 | 1.586 |
| C4:C5 | 1.402 |
| C5:C6 | 1.387 |
| C6:C7 | 1.386 |
| C7:C8 | 1.394 |
| C8-S9 | 1.767 |
| C8:C10 | 1.407 |
| C10-N11 | 1.435 |
| N11-C12 | 1.396 |
| C12-F13 | 1.358 |
| C12-F14 | 1.372 |
| N11-C15 | 1.434 |
| C15-C16 | 1.523 |
| C16-C17 | 1.522 |
| C17-C18 | 1.517 |
| C18-O19 | 1.436 |
| C10:C4 | 1.406 |
| O19-C15 | 1.450 |

| angle | value (degrees) |
| --- | --- |
| O1-B2-O3 | 117.9 |
| O1-B2-C4 | 127.6 |
| O3-B2-C4 | 114.5 |
| B2-C4-C5 | 115.2 |
| B2-C4-C10 | 126.7 |
| C5-C4-C10 | 118.0 |
| C4-C5-C6 | 121.7 |
| C5-C6-C7 | 119.8 |
| C6-C7-C8 | 120.2 |
| C7-C8-S9 | 115.8 |
| C7-C8-C10 | 119.8 |
| S9-C8-C10 | 124.4 |
| C8-C10-N11 | 118.3 |
| C8-C10-C4 | 120.4 |

CP(C)[C@](O)(c1ccccc1)[C@]1(B(O)O)[C@H](NN)CCS[C@@H]1C=O

| bond | length (Å) |
| --- | --- |
| C1-P2 | 1.835 |
| P2-C3 | 1.837 |
| P2-C4 | 1.916 |
| C4-O5 | 1.431 |
| C4-C6 | 1.528 |
| C6:C7 | 1.399 |
| C7:C8 | 1.388 |
| C8:C9 | 1.391 |
| C9:C10 | 1.388 |
| C10:C11 | 1.393 |
| C4-C12 | 1.578 |
| C12-B13 | 1.621 |
| B13-O14 | 1.356 |
| B13-O15 | 1.365 |
| C12-C16 | 1.551 |
| C16-N17 | 1.463 |
| N17-N18 | 1.430 |
| C16-C19 | 1.531 |
| C19-C20 | 1.516 |
| C20-S21 | 1.807 |
| S21-C22 | 1.826 |
| C22-C23 | 1.516 |
| C23=O24 | 1.211 |
| C11:C6 | 1.397 |
| C22-C12 | 1.554 |

| angle | value (degrees) |
| --- | --- |
| C1-P2-C3 | 96.9 |
| C1-P2-C4 | 103.9 |
| C3-P2-C4 | 99.7 |
| P2-C4-O5 | 109.4 |
| P2-C4-C6 | 107.6 |
| P2-C4-C12 | 112.4 |
| O5-C4-C6 | 109.9 |
| O5-C4-C12 | 107.5 |
| C6-C4-C12 | 110.1 |
| C4-C6-C7 | 121.3 |
| C4-C6-C11 | 120.4 |
| C7-C6-C11 | 118.3 |
| C6-C7-C8 | 120.9 |
| C7-C8-C9 | 120.3 |